Conformers (computed, isolated molecules, atoms numbered as in the SMILES, hydrogens last, from a machine-learned potential, ±0.1 kcal/mol)

**C=C(C)CC(=O)OCCF**

conformer: shape | relative energy (kcal/mol)
1: C1-C2-C4-C5 -114°; C2-C4-C5-O6 7°; C4-C5-O7-C8 -178°; C5-O7-C8-C9 -81°; O7-C8-C9-F10 -66° | 0.00
2: C1-C2-C4-C5 115°; C2-C4-C5-O6 -3°; C4-C5-O7-C8 179°; C5-O7-C8-C9 -80°; O7-C8-C9-F10 -67° | 0.01
3: C1-C2-C4-C5 -105°; C2-C4-C5-O6 -76°; C4-C5-O7-C8 -176°; C5-O7-C8-C9 81°; O7-C8-C9-F10 68° | 0.09
4: C1-C2-C4-C5 -114°; C2-C4-C5-O6 4°; C4-C5-O7-C8 -180°; C5-O7-C8-C9 -178°; O7-C8-C9-F10 70° | 0.24
5: C1-C2-C4-C5 110°; C2-C4-C5-O6 86°; C4-C5-O7-C8 178°; C5-O7-C8-C9 -177°; O7-C8-C9-F10 -69° | 0.29

**C=C(C)CC(=O)OCN(C)C**

1: C1-C2-C4-C5 -111°; C2-C4-C5-O6 -85°; C4-C5-O7-C8 -177°; C5-O7-C8-N9 175°; O7-C8-N9-C10 64° | 0.00
2: C1-C2-C4-C5 -114°; C2-C4-C5-O6 5°; C4-C5-O7-C8 -178°; C5-O7-C8-N9 -179°; O7-C8-N9-C10 65° | 0.07
3: C1-C2-C4-C5 -115°; C2-C4-C5-O6 12°; C4-C5-O7-C8 -178°; C5-O7-C8-N9 179°; O7-C8-N9-C10 -64° | 0.10
4: C1-C2-C4-C5 -111°; C2-C4-C5-O6 -88°; C4-C5-O7-C8 -173°; C5-O7-C8-N9 142°; O7-C8-N9-C10 63° | 0.16
5: C1-C2-C4-C5 2°; C2-C4-C5-O6 -95°; C4-C5-O7-C8 -176°; C5-O7-C8-N9 173°; O7-C8-N9-C10 -65° | 0.76

**C=C(C)CC(=O)OCOC(F)(F)F**

1: C1-C2-C4-C5 -116°; C2-C4-C5-O6 8°; C4-C5-O7-C8 -175°; C5-O7-C8-O9 82°; O7-C8-O9-C10 87° | 0.00
2: C1-C2-C4-C5 -10°; C2-C4-C5-O6 95°; C4-C5-O7-C8 173°; C5-O7-C8-O9 -81°; O7-C8-O9-C10 -85° | 0.50
3: C1-C2-C4-C5 -114°; C2-C4-C5-O6 7°; C4-C5-O7-C8 -180°; C5-O7-C8-O9 -178°; O7-C8-O9-C10 89° | 1.26
4: C1-C2-C4-C5 -106°; C2-C4-C5-O6 -79°; C4-C5-O7-C8 -176°; C5-O7-C8-O9 -176°; O7-C8-O9-C10 -89° | 1.33